Calculated geometry (gas phase, Å, at the energy minimum)

C#CC/C=C\C=C/C(=C)C, C10H12

22
C#CC/C=C\C=C/C(=C)C
H -1.3407 -2.3006 -1.1026
H -2.8776 0.0929 0.1045
C -0.3101 -0.7291 -0.1962
C 2.2380 0.9072 0.9810
H 3.8422 -0.4636 0.6614
H 0.5950 2.2126 1.3645
H -3.4149 -1.5705 0.1467
H 2.2923 -1.2431 0.9854
C 2.7713 -0.4043 0.4806
C -3.5059 -0.6769 -1.7358
H 2.6009 -0.5190 -0.5897
H -1.2002 1.0777 0.5695
H 2.7168 2.7675 1.8699
C -0.2530 0.5660 0.4562
C -4.0312 -0.5442 -2.8122
C -1.4339 -1.3454 -0.6011
H -4.4977 -0.4213 -3.7573
C 0.8162 1.2428 0.9326
C 3.0788 1.8170 1.5031
H 4.1405 1.6265 1.5701
H 0.6170 -1.2443 -0.3899
C -2.8438 -0.8478 -0.4408

Rotational constants (GHz): 4.081, 0.459, 0.438

C#CC/C=N/OC(=O)COC(F)(F)F, C7H6F3NO3

20
C#CC/C=N/OC(=O)COC(F)(F)F
H 1.5989 1.0234 1.0944
O 0.6559 2.7835 -1.2572
H 1.5451 -0.0545 -0.2885
H -1.2927 -1.6703 1.9918
C -2.2416 -1.2841 1.6231
C 3.4586 0.9485 -1.4426
H -2.8083 0.4350 0.2894
O -0.7566 1.4159 -0.2648
C -3.5633 -3.1486 0.2497
H -2.8343 -0.9727 2.4855
F 2.6480 0.8976 -2.5005
O 2.8898 1.5351 -0.3782
C 0.5126 1.8203 -0.5743
C -1.9811 -0.0925 0.7544
F 3.8183 -0.3173 -1.1824
N -0.7776 0.2724 0.5712
C 1.6406 0.9863 0.0105
F 4.5396 1.6282 -1.7615
C -2.9674 -2.3183 0.8860
H -4.0846 -3.8880 -0.3059

Rotational constants (GHz): 1.368, 0.265, 0.242

CN(C)c1nc2cc(/N=N/[C@@H]3Cc4cnccc4N3)ncc2s1, C15H15N7S

38
CN(C)c1nc2cc(/N=N/[C@@H]3Cc4cnccc4N3)ncc2s1
C -4.0879 -0.9407 -0.1889
H 6.0623 1.6051 2.3430
H -3.3800 1.5622 -2.1567
N -1.5571 1.2111 -0.7789
C -3.7837 -0.4162 -2.4599
H 2.2630 3.2317 -1.3799
N -3.9240 0.7956 -1.7876
C -3.7960 -2.7737 -2.0678
H -5.1335 -1.0146 0.1118
N -2.2949 0.7058 0.0802
C 1.7437 2.4904 -0.7870
C -3.5341 -1.9956 -4.1986
C 5.9550 0.5686 2.6568
H -3.5196 0.1357 -4.5389
H -0.2514 -0.1054 1.2151
C -3.8824 -1.4888 -1.5749
C 3.6269 0.6502 1.9858
H 6.4906 0.4453 3.5945
H -3.4727 -1.4097 0.5765
N 0.4661 2.2686 -1.0883
N 2.4077 0.1883 1.9579
H 4.4512 -1.8425 3.1231
H -4.2738 1.2074 0.2538
C -0.1950 1.3667 -0.3568
H 3.2237 -0.8994 3.9778
H 6.4091 -0.0794 1.9018
N 4.5598 0.2537 2.8783
N -3.6214 -3.0405 -3.3717
C 1.6839 0.8331 0.9833
H -3.3917 -2.2374 -5.2443
H -3.8585 -3.6313 -1.4088
C -3.6064 -0.6587 -3.8121
C -3.6949 0.5363 -0.3794
C 2.3807 1.7977 0.2326
H 4.9022 -0.9026 4.5630
S 4.0217 1.8901 0.7868
C 0.3453 0.6139 0.6771
C 4.2662 -0.9212 3.6813

Rotational constants (GHz): 0.568, 0.094, 0.090

C#CCC(=S)OCC#N, C6H5NOS

14
C#CCC(=S)OCC#N
C -0.9523 -2.7007 1.5003
C -1.5104 -0.2047 0.7505
C 1.6950 2.1362 -1.0201
H 2.6212 0.3882 -0.3301
C -1.2040 -1.5692 1.1753
H -0.7357 -3.6987 1.7901
C -0.5926 0.2474 -0.3616
N 1.7368 3.2814 -1.1661
H -1.3843 0.4790 1.5922
H 1.5693 0.1777 -1.7606
C 1.6913 0.6844 -0.8051
S -1.0655 0.6228 -1.8642
H -2.5357 -0.1378 0.3989
O 0.6669 0.2940 0.1007

Rotational constants (GHz): 2.595, 0.835, 0.705

C=Cc1cccc([Si](C)(C)C)c1, C11H16Si

28
C=Cc1cccc([Si](C)(C)C)c1
H 2.3840 -0.6127 2.1375
C 0.9097 0.6342 -1.4229
H -0.6962 -1.4850 -3.5225
C 2.0302 2.4590 1.0956
C -0.6676 -0.7103 -0.2278
H -2.5172 -2.5524 -0.3439
H 0.7653 -0.9806 2.7257
C -2.5009 -3.1869 -2.3284
H 2.3117 2.9385 2.0345
H -1.1574 -0.9997 0.6971
C -0.4213 -1.0003 -2.5959
H 1.0201 0.2680 -3.5375
C -0.7687 1.8515 2.1785
H -0.5512 2.2825 3.1571
H -2.1003 -3.1085 -3.3292
H 2.9385 2.0572 0.6446
H 1.6367 3.2313 0.4334
H -1.1864 2.6367 1.5477
C 0.5466 -0.0094 -2.6057
C 1.4793 -0.1727 2.5587
C -1.0452 -1.3698 -1.3982
H 1.6671 1.4070 -1.4556
H -1.5390 1.0910 2.3144
C 0.3077 0.2957 -0.2086
Si 0.7691 1.1192 1.4106
H 1.7311 0.2567 3.5297
C -2.0753 -2.4137 -1.3246
H -3.2703 -3.9263 -2.1642

Rotational constants (GHz): 1.512, 0.454, 0.392